# Conformers, computed (isolated molecules, atoms numbered as in the SMILES, hydrogens last, ±0.1 kcal/mol)

## CC(C)C(=O)/C=C\[C@@H](N)O

| conformer | shape | energy above the lowest (kcal/mol) |
| --- | --- | --- |
| 1 | C1-C2-C4-O5 -109°; C2-C4-C6-C7 -160°; C6-C7-C8-N9 164°; C7-C8-N9-H21 67°; C7-C8-O10-H23 71°; hydrogen bond O10-H···O5 2.00 Å | 0.00 |
| 2 | C1-C2-C4-O5 -20°; C2-C4-C6-C7 -166°; C6-C7-C8-N9 168°; C7-C8-N9-H21 -177°; C7-C8-O10-H23 71°; hydrogen bond O10-H···O5 1.98 Å | 0.18 |
| 3 | C1-C2-C4-O5 -19°; C2-C4-C6-C7 177°; C6-C7-C8-N9 -80°; C7-C8-N9-H21 67°; C7-C8-O10-H23 -62°; hydrogen bond O10-H···O5 1.84 Å | 0.95 |
| 4 | C1-C2-C4-O5 109°; C2-C4-C6-C7 -159°; C6-C7-C8-N9 163°; C7-C8-N9-H21 67°; C7-C8-O10-H23 70°; hydrogen bond O10-H···O5 2.01 Å | 0.96 |

## CC#CCC(C)C

| conformer | shape | energy above the lowest (kcal/mol) |
| --- | --- | --- |
| 1 | C3-C4-C5-C6 175° | 0.00 |
| 2 | C3-C4-C5-C6 62° | 0.09 |

19
CC#CCC(C)C conformer 1, 0.00 kcal/mol
C -2.3781 -2.8370 -0.1313
C -1.5600 -1.6635 -0.4249
C -0.8924 -0.6897 -0.6744
C -0.0550 0.4768 -0.9517
C 1.0764 0.6660 0.0661
C 1.9728 1.8170 -0.3687
C 0.5227 0.9054 1.4631
H -1.9958 -3.7152 -0.6484
H -3.4072 -2.6786 -0.4486
H -2.3823 -3.0482 0.9365
H -0.6770 1.3764 -0.9601
H 0.3707 0.3807 -1.9526
H 1.6652 -0.2549 0.0777
H 2.7941 1.9585 0.3333
H 2.3982 1.6400 -1.3567
H 1.4045 2.7484 -0.4086
H -0.1298 0.0904 1.7726
H -0.0563 1.8312 1.4866
H 1.3295 0.9963 2.1899

19
CC#CCC(C)C conformer 2, 0.09 kcal/mol
C 2.3244 1.9138 1.5033
C 1.0802 1.4843 0.8708
C 0.0460 1.1436 0.3506
C -1.1983 0.7045 -0.2837
C -1.1787 -0.7726 -0.7050
C -1.0130 -1.6866 0.5009
C -0.0970 -1.0348 -1.7433
H 3.1117 1.1777 1.3504
H 2.1879 2.0457 2.5751
H 2.6620 2.8608 1.0859
H -1.3878 1.3266 -1.1609
H -2.0268 0.8710 0.4077
H -2.1521 -0.9736 -1.1609
H -1.0446 -2.7334 0.1995
H -0.0551 -1.5012 0.9877
H -1.8017 -1.5204 1.2352
H -0.2288 -0.4026 -2.6219
H 0.8883 -0.8278 -1.3242
H -0.1167 -2.0751 -2.0674

## C=CO[C@@H](/C=C/CC(C)=O)[C@H]1CO1

| conformer | shape | energy above the lowest (kcal/mol) |
| --- | --- | --- |
| 1 | C1-C2-O3-C4 -5°; C2-O3-C4-C5 81°; O3-C4-C5-C6 7°; C5-C6-C7-C8 117°; C6-C7-C8-C9 -51° | 0.00 |
| 2 | C1-C2-O3-C4 -7°; C2-O3-C4-C5 82°; O3-C4-C5-C6 3°; C5-C6-C7-C8 106°; C6-C7-C8-C9 49° | 0.10 |
| 3 | C1-C2-O3-C4 -171°; C2-O3-C4-C5 69°; O3-C4-C5-C6 -133°; C5-C6-C7-C8 115°; C6-C7-C8-C9 -177° | 0.44 |
| 4 | C1-C2-O3-C4 -6°; C2-O3-C4-C5 83°; O3-C4-C5-C6 3°; C5-C6-C7-C8 -116°; C6-C7-C8-C9 54° | 0.45 |
| 5 | C1-C2-O3-C4 1°; C2-O3-C4-C5 158°; O3-C4-C5-C6 -125°; C5-C6-C7-C8 -114°; C6-C7-C8-C9 83° | 1.02 |

## C=CO[C@@H](/C=C\CC(C)=O)[C@H]1CO1

| conformer | shape | energy above the lowest (kcal/mol) |
| --- | --- | --- |
| 1 | C1-C2-O3-C4 -3°; C2-O3-C4-C5 73°; O3-C4-C5-C6 47°; C5-C6-C7-C8 111°; C6-C7-C8-C9 -163° | 0.00 |
| 2 | C1-C2-O3-C4 -176°; C2-O3-C4-C5 68°; O3-C4-C5-C6 -146°; C5-C6-C7-C8 77°; C6-C7-C8-C9 164° | 1.26 |
| 3 | C1-C2-O3-C4 -1°; C2-O3-C4-C5 73°; O3-C4-C5-C6 -164°; C5-C6-C7-C8 123°; C6-C7-C8-C9 -92° | 1.50 |
| 4 | C1-C2-O3-C4 -165°; C2-O3-C4-C5 74°; O3-C4-C5-C6 -140°; C5-C6-C7-C8 84°; C6-C7-C8-C9 83° | 1.67 |
| 5 | C1-C2-O3-C4 1°; C2-O3-C4-C5 78°; O3-C4-C5-C6 -155°; C5-C6-C7-C8 96°; C6-C7-C8-C9 78° | 1.97 |

## C#CCCC(=O)C(=O)CF

| conformer | shape | energy above the lowest (kcal/mol) |
| --- | --- | --- |
| 1 | C2-C3-C4-C5 -180°; C3-C4-C5-O6 0°; C4-C5-C7-O8 0°; C5-C7-C9-F10 180° | 0.00 |
| 2 | C2-C3-C4-C5 -69°; C3-C4-C5-O6 -15°; C4-C5-C7-O8 2°; C5-C7-C9-F10 180° | 0.34 |
| 3 | C2-C3-C4-C5 -50°; C3-C4-C5-O6 124°; C4-C5-C7-O8 -15°; C5-C7-C9-F10 -179° | 0.58 |
| 4 | C2-C3-C4-C5 -58°; C3-C4-C5-O6 -76°; C4-C5-C7-O8 19°; C5-C7-C9-F10 179° | 0.81 |

17
C#CCCC(=O)C(=O)CF conformer 1, 0.00 kcal/mol
C 1.2040 -1.9488 3.4945
C 1.2894 -1.4058 2.4223
C 1.3547 -0.7423 1.1231
C -0.0287 -0.3207 0.6433
C 0.0240 0.3578 -0.6926
O 1.0394 0.5567 -1.3233
C -1.3097 0.8246 -1.2858
O -2.3476 0.6550 -0.6991
C -1.2044 1.4966 -2.6356
F -2.4446 1.8682 -3.0725
H 1.1384 -2.4280 4.4394
H 1.8101 -1.4093 0.3913
H 2.0046 0.1300 1.1873
H -0.7038 -1.1752 0.5660
H -0.5097 0.3564 1.3519
H -0.5634 2.3751 -2.5585
H -0.7529 0.8095 -3.3518

17
C#CCCC(=O)C(=O)CF conformer 2, 0.34 kcal/mol
C -2.3986 2.3121 0.0617
C -1.3308 2.1030 0.5791
C -0.0192 1.8377 1.1673
C 0.8283 0.9342 0.2785
C 0.3004 -0.4720 0.2249
O -0.5159 -0.9286 0.9935
C 0.8711 -1.3848 -0.8647
O 1.7316 -1.0007 -1.6152
C 0.2771 -2.7737 -0.9025
F 0.8475 -3.5023 -1.9085
H -3.3453 2.4991 -0.3801
H -0.1518 1.3740 2.1444
H 0.5023 2.7820 1.3190
H 0.9017 1.3201 -0.7378
H 1.8549 0.8758 0.6504
H 0.4461 -3.2709 0.0529
H -0.7993 -2.7050 -1.0630

17
C#CCCC(=O)C(=O)CF conformer 3, 0.58 kcal/mol
C 1.2983 -1.7959 1.7345
C 0.1746 -1.4195 1.5148
C -1.1634 -0.9388 1.1763
C -1.3666 -0.8541 -0.3453
C -0.2520 -0.1071 -1.0242
O 0.4264 -0.5626 -1.9173
C 0.0192 1.3308 -0.5720
O -0.7819 1.9404 0.0911
C 1.3274 1.9103 -1.0549
F 1.4799 3.1852 -0.5860
H 2.2804 -2.1378 1.9477
H -1.9114 -1.6107 1.5950
H -1.3191 0.0417 1.6223
H -1.4009 -1.8459 -0.7898
H -2.3056 -0.3363 -0.5456
H 1.3444 1.9135 -2.1445
H 2.1502 1.2870 -0.7021

17
C#CCCC(=O)C(=O)CF conformer 4, 0.81 kcal/mol
C -2.2899 0.9210 -0.7052
C -1.7785 -0.1574 -0.8718
C -1.1024 -1.4452 -1.0270
C -0.0465 -1.6664 0.0690
C 0.9439 -0.5349 0.0187
O 1.8108 -0.4409 -0.8229
C 0.8201 0.5727 1.0704
O 0.2076 0.4032 2.0927
C 1.5464 1.8508 0.7227
F 1.3676 2.7803 1.7089
H -2.7617 1.8613 -0.5611
H -1.8345 -2.2507 -0.9932
H -0.6171 -1.4817 -2.0026
H -0.5174 -1.7005 1.0484
H 0.4849 -2.5964 -0.1234
H 1.1572 2.2379 -0.2204
H 2.6095 1.6469 0.5967

## CO[C@@H]1C[C@@H](C2CC2)C(=O)O1

| conformer | shape | energy above the lowest (kcal/mol) |
| --- | --- | --- |
| 1 | C1-O2-C3-C4 180°; C4-C5-C6-C7 -88° | 0.00 |
| 2 | C1-O2-C3-C4 -176°; C4-C5-C6-C7 157° | 1.30 |
| 3 | C1-O2-C3-C4 -176°; C4-C5-C6-C7 -93° | 1.80 |
| 4 | C1-O2-C3-C4 -176°; C4-C5-C6-C7 27° | 2.05 |
| 5 | C1-O2-C3-C4 56°; C4-C5-C6-C7 -157° | 3.34 |